A distorted molecule: calculated positions (Å) and forces (kcal/mol/Å, ±0.2); atoms in the order of the SMILES, hydrogens last

CN(C)c1cc([N+](=O)[O-])no1:

Energy above the relaxed shape: 37.8 kcal/mol

atom,x (Å),y (Å),z (Å),Fx (kcal/mol/Å),Fy (kcal/mol/Å),Fz (kcal/mol/Å)
C1,1.406,-1.701,-0.313,-64.2,6.1,32.0
N2,1.324,-0.274,0.111,-21.7,-29.8,-7.2
C3,2.317,0.497,-0.484,68.3,48.6,-31.0
C4,0.064,0.268,0.192,0.6,-43.3,-3.4
C5,-1.146,-0.334,0.287,-30.2,16.5,9.2
C6,-2.002,0.831,0.504,29.8,-133.7,-24.7
N7,-3.352,0.763,0.577,-173.8,54.0,38.5
O8,-3.977,-0.340,0.600,49.9,42.5,-8.4
O9,-4.030,1.902,0.743,62.0,-82.2,-17.8
N10,-1.342,1.868,0.425,-83.0,142.6,19.8
O11,-0.133,1.610,0.273,139.1,-22.6,-15.5
H12,2.404,-2.040,-0.177,16.8,-4.1,3.0
H13,1.066,-1.881,-1.352,4.2,6.7,10.2
H14,0.703,-2.251,0.404,25.5,9.1,-26.0
H15,3.331,0.083,-0.189,-26.3,6.4,-15.2
H16,2.267,0.622,-1.650,-0.4,-9.1,44.8
H17,2.331,1.508,-0.034,-4.0,-8.8,-10.3
H18,-1.497,-1.347,0.212,7.5,1.0,1.8